Bond dissociation enthalpies, calculated (gas phase, 298.15 K, ±0.6 kcal/mol):

**CC(C)COc1cccc(Br)c1**

bond: radicals formed; bond dissociation enthalpy (kcal/mol)
C-C: [CH3] + C[CH]COc1cccc(Br)c1; 89.9
C-C: C[CH]C + [CH2]Oc1cccc(Br)c1; 87.6
C-O: [CH2]C(C)C + [O]c1cccc(Br)c1; 69.3
C-O: CC(C)C[O] + Brc1c[c]ccc1; 102.2
C-Br: CC(C)COc1c[c]ccc1 + [Br]; 82.1
C-H: [CH2]C(C)COc1cccc(Br)c1 + [H]; 101.9
C-H: C[C](C)COc1cccc(Br)c1 + [H]; 97.9
C-H: CC(C)[CH]Oc1cccc(Br)c1 + [H]; 97.1
C-H: CC(C)COc1[c]ccc(Br)c1 + [H]; 113.4
C-H: CC(C)COc1c[c]cc(Br)c1 + [H]; 112.7
C-H: CC(C)COc1cc[c]c(Br)c1 + [H]; 115.0
C-H: CC(C)COc1[c]c(Br)ccc1 + [H]; 113.9

**CC(C)COc1cccc(C#N)c1**

C-C: [CH3] + C[CH]COc1cccc(C#N)c1; 90.0
C-C: C[CH]C + [CH2]Oc1cccc(C#N)c1; 88.0
C-O: [CH2]C(C)C + N#Cc1cccc([O])c1; 71.1
C-O: CC(C)C[O] + N#Cc1c[c]ccc1; 103.0
C-C: CC(C)COc1c[c]ccc1 + [C]#N; 133.8
C-H: [CH2]C(C)COc1cccc(C#N)c1 + [H]; 102.5
C-H: C[C](C)COc1cccc(C#N)c1 + [H]; 97.9
C-H: CC(C)[CH]Oc1cccc(C#N)c1 + [H]; 97.4
C-H: CC(C)COc1[c]ccc(C#N)c1 + [H]; 113.3
C-H: CC(C)COc1c[c]cc(C#N)c1 + [H]; 113.3
C-H: CC(C)COc1cc[c]c(C#N)c1 + [H]; 115.5
C-H: CC(C)COc1[c]c(C#N)ccc1 + [H]; 114.5

**CC(C)COc1cccc(C(C)(C)C)c1**

C-C: [CH3] + C[CH]COc1cccc(C(C)(C)C)c1; 90.0
C-C: C[CH]C + [CH2]Oc1cccc(C(C)(C)C)c1; 87.0
C-O: [CH2]C(C)C + CC(C)(C)c1cccc([O])c1; 67.4
C-O: CC(C)C[O] + CC(C)(C)c1c[c]ccc1; 101.8
C-C: CC(C)COc1c[c]ccc1 + C[C](C)C; 98.1
C-C: C[C](C)c1cccc(OCC(C)C)c1 + [CH3]; 76.0
C-H: [CH2]C(C)COc1cccc(C(C)(C)C)c1 + [H]; 101.8
C-H: C[C](C)COc1cccc(C(C)(C)C)c1 + [H]; 98.0
C-H: CC(C)[CH]Oc1cccc(C(C)(C)C)c1 + [H]; 96.5
C-H: CC(C)COc1[c]ccc(C(C)(C)C)c1 + [H]; 113.0
C-H: CC(C)COc1c[c]cc(C(C)(C)C)c1 + [H]; 112.1
C-H: CC(C)COc1cc[c]c(C(C)(C)C)c1 + [H]; 112.3
C-H: [CH2]C(C)(C)c1cccc(OCC(C)C)c1 + [H]; 102.3
C-H: CC(C)COc1[c]c(C(C)(C)C)ccc1 + [H]; 111.3

**CC(C)COc1cccc(C(C)C)c1**

C-C: [CH3] + C[CH]COc1cccc(C(C)C)c1; 89.9
C-C: C[CH]C + [CH2]Oc1cccc(C(C)C)c1; 86.9
C-O: [CH2]C(C)C + CC(C)c1cccc([O])c1; 67.6
C-O: CC(C)C[O] + CC(C)c1c[c]ccc1; 101.8
C-C: CC(C)COc1c[c]ccc1 + C[CH]C; 100.5
C-C: C[CH]c1cccc(OCC(C)C)c1 + [CH3]; 77.1
C-H: [CH2]C(C)COc1cccc(C(C)C)c1 + [H]; 101.9
C-H: C[C](C)COc1cccc(C(C)C)c1 + [H]; 97.9
C-H: CC(C)[CH]Oc1cccc(C(C)C)c1 + [H]; 96.4
C-H: CC(C)COc1[c]ccc(C(C)C)c1 + [H]; 112.9
C-H: CC(C)COc1c[c]cc(C(C)C)c1 + [H]; 112.2
C-H: CC(C)COc1cc[c]c(C(C)C)c1 + [H]; 113.0
C-H: C[C](C)c1cccc(OCC(C)C)c1 + [H]; 86.8
C-H: [CH2]C(C)c1cccc(OCC(C)C)c1 + [H]; 101.4
C-H: CC(C)COc1[c]c(C(C)C)ccc1 + [H]; 111.9

**CC(C)COc1cccc(C(F)(F)F)c1**

C-C: [CH3] + C[CH]COc1cccc(C(F)(F)F)c1; 90.0
C-C: C[CH]C + [CH2]Oc1cccc(C(F)(F)F)c1; 87.7
C-O: [CH2]C(C)C + [O]c1cccc(C(F)(F)F)c1; 70.2
C-O: CC(C)C[O] + FC(F)(F)c1c[c]ccc1; 102.9
C-C: CC(C)COc1c[c]ccc1 + F[C](F)F; 110.6
C-F: CC(C)COc1cccc([C](F)F)c1 + [F]; 119.4
C-H: [CH2]C(C)COc1cccc(C(F)(F)F)c1 + [H]; 102.0
C-H: C[C](C)COc1cccc(C(F)(F)F)c1 + [H]; 97.9
C-H: CC(C)[CH]Oc1cccc(C(F)(F)F)c1 + [H]; 97.2
C-H: CC(C)COc1[c]ccc(C(F)(F)F)c1 + [H]; 113.3
C-H: CC(C)COc1c[c]cc(C(F)(F)F)c1 + [H]; 113.2
C-H: CC(C)COc1cc[c]c(C(F)(F)F)c1 + [H]; 115.1
C-H: CC(C)COc1[c]c(C(F)(F)F)ccc1 + [H]; 114.1

**CC(C)COc1cccc(CN)c1**

C-C: [CH3] + C[CH]COc1cccc(CN)c1; 89.8
C-C: C[CH]C + [CH2]Oc1cccc(CN)c1; 87.0
C-O: [CH2]C(C)C + NCc1cccc([O])c1; 67.6
C-O: CC(C)C[O] + NCc1c[c]ccc1; 102.1
C-C: CC(C)COc1c[c]ccc1 + [CH2]N; 95.2
C-N: [CH2]c1cccc(OCC(C)C)c1 + [NH2]; 73.3
C-H: [CH2]C(C)COc1cccc(CN)c1 + [H]; 102.2
C-H: C[C](C)COc1cccc(CN)c1 + [H]; 98.1
C-H: CC(C)[CH]Oc1cccc(CN)c1 + [H]; 96.7
C-H: CC(C)COc1[c]ccc(CN)c1 + [H]; 113.1
C-H: CC(C)COc1c[c]cc(CN)c1 + [H]; 112.4
C-H: CC(C)COc1cc[c]c(CN)c1 + [H]; 113.5
C-H: CC(C)COc1cccc([CH]N)c1 + [H]; 80.5
N-H: CC(C)COc1cccc(C[NH])c1 + [H]; 100.5
C-H: CC(C)COc1[c]c(CN)ccc1 + [H]; 113.0